# Conformers (calculated, gas phase, atoms numbered as in the SMILES, hydrogens last, machine-learned potential, ±0.004 eV)

## O=C(CC(F)F)OC(=O)C[N+](=O)[O-]

| conformer | shape | relative energy (eV) |
| --- | --- | --- |
| 1 | O1-C2-C3-C4 -17°; C2-C3-C4-F5 -70°; O1-C2-O7-C8 -19°; C2-O7-C8-O9 160°; O7-C8-C10-N11 -43° | 0.000 |
| 2 | O1-C2-C3-C4 -19°; C2-C3-C4-F5 -70°; O1-C2-O7-C8 -15°; C2-O7-C8-O9 125°; O7-C8-C10-N11 -42° | 0.013 |
| 3 | O1-C2-C3-C4 21°; C2-C3-C4-F5 -174°; O1-C2-O7-C8 -7°; C2-O7-C8-O9 155°; O7-C8-C10-N11 -160° | 0.052 |
| 4 | O1-C2-C3-C4 -121°; C2-C3-C4-F5 49°; O1-C2-O7-C8 -136°; C2-O7-C8-O9 15°; O7-C8-C10-N11 -177° | 0.057 |
| 5 | O1-C2-C3-C4 133°; C2-C3-C4-F5 -57°; O1-C2-O7-C8 -10°; C2-O7-C8-O9 156°; O7-C8-C10-N11 -157° | 0.058 |

## O=C(CC1CC1)OC(=O)CC1CC1

| conformer | shape | relative energy (eV) |
| --- | --- | --- |
| 1 | O1-C2-C3-C4 130°; C2-C3-C4-C5 96°; O1-C2-O7-C8 129°; C2-O7-C8-O9 -11°; O7-C8-C10-C11 -173° | 0.000 |
| 2 | O1-C2-C3-C4 11°; C2-C3-C4-C5 86°; O1-C2-O7-C8 -12°; C2-O7-C8-O9 140°; O7-C8-C10-C11 -43° | 0.027 |
| 3 | O1-C2-C3-C4 -115°; C2-C3-C4-C5 148°; O1-C2-O7-C8 -11°; C2-O7-C8-O9 127°; O7-C8-C10-C11 -43° | 0.027 |
| 4 | O1-C2-C3-C4 -23°; C2-C3-C4-C5 -86°; O1-C2-O7-C8 -145°; C2-O7-C8-O9 12°; O7-C8-C10-C11 -170° | 0.037 |